A relaxed molecule: calculated positions (Å); atoms in the order of the SMILES, hydrogens last

# COC/C=C/C=N\O

Angles: C1–O2–C3 111°, O2–C3–C4 111°, C3–C4–C5 125°, C4–C5–C6 121°, C5–C6–N7 127°, C6–N7–O8 111°

atom x y z
C1 2.935 0.365 -0.541
O2 1.542 0.204 -0.402
C3 1.177 0.059 0.943
C4 -0.297 -0.121 1.071
C5 -1.154 -0.132 0.044
C6 -2.577 -0.311 0.273
N7 -3.511 -0.339 -0.605
O8 -3.002 -0.171 -1.900
H9 3.146 0.466 -1.601
H10 3.282 1.260 -0.016
H11 3.473 -0.503 -0.146
H12 1.489 0.940 1.522
H13 1.691 -0.806 1.387
H14 -0.664 -0.248 2.084
H15 -0.801 -0.009 -0.966
H16 -2.935 -0.436 1.288
H17 -3.796 -0.217 -2.435